Calculated geometry and vibrations (gas phase, Å, at the energy minimum)

**CS(=O)(=O)[C@H]1[C@H](OCC=O)[C@H](O)O[C@@H](C#CCl)NC[C@@H]1C(N)=O, C12H17ClN2O7S**

40
C12H17ClN2O7S
N -1.780 -1.482 1.408
H 0.286 -1.653 1.879
H -2.403 -1.866 -0.507
H 1.749 0.614 3.290
O 1.490 -1.082 0.084
H 1.931 0.923 -0.093
H -2.136 -2.393 1.662
O 2.845 -0.223 -2.182
C -1.449 0.067 -0.515
C -1.540 -1.403 -0.029
H -1.895 0.692 0.255
H 0.473 3.313 -3.302
O -0.438 0.244 2.169
C -0.023 0.533 -0.830
H 4.544 -0.998 -1.430
H -0.650 -1.952 -0.348
H 3.411 -0.763 0.807
H -4.148 0.579 -2.414
H 0.676 1.778 1.640
N -3.597 0.412 -1.591
C -0.889 -1.575 3.610
O 0.966 2.987 -0.539
C -1.094 -1.927 4.744
O -1.402 2.766 -1.225
Cl -1.377 -2.396 6.286
O -1.805 -0.049 -2.892
C -0.631 -1.169 2.224
H 3.074 -2.331 0.080
C 3.465 -0.791 -1.317
H -3.884 0.864 -0.742
C -2.276 0.172 -1.789
O 1.876 0.273 2.401
H 1.446 1.829 -3.042
C 0.455 2.273 -2.985
C 1.094 0.285 0.191
S -0.045 2.297 -1.296
C 0.776 0.692 1.632
H -0.273 1.694 -3.546
C 2.876 -1.260 -0.010
H 0.299 0.024 -1.739

Vibrational wavenumbers, cm⁻¹: 29, 36, 49, 56, 63, 72, 78, 113, 126, 133, 140, 156, 170, 180, 209, 213, 235, 242, 258, 270, 293, 295, 310, 323, 325, 341, 352, 361, 370, 385, 416, 445, 456, 491, 513, 524, 540, 560, 576, 623, 686, 695, 709, 747, 759, 770, 780, 801, 815, 869, 880, 896, 954, 971, 991, 994, 1033, 1043, 1069, 1086, 1093, 1112, 1119, 1133, 1156, 1166, 1177, 1186, 1204, 1231, 1242, 1263, 1289, 1299, 1314, 1341, 1354, 1356, 1370, 1377, 1384, 1390, 1406, 1420, 1424, 1434, 1440, 1456, 1460, 1468, 1475, 1495, 1506, 1636, 1755, 1788, 2297, 2929, 3017, 3035, 3053, 3056, 3078, 3082, 3091, 3093, 3099, 3117, 3167, 3175, 3556, 3592, 3722, 3830
Zero-point energy: 192.4 kcal/mol
Entropy at 298.15 K (vibrations below 60 cm^-1 counted as 60): 680.5 J/(mol K)
Rotational constants (GHz): 0.329, 0.142, 0.121

**CS(=O)(=O)[C@H]1[C@H](OCC=O)[C@@H](O)O[C@H](C#CCl)NC[C@H]1C(N)=O, C12H17ClN2O7S**

40
C12H17ClN2O7S
H 1.341 -1.877 -1.258
N 1.978 1.938 0.010
O -1.016 -1.575 -0.857
C 0.156 -0.143 0.791
O -2.219 1.829 0.189
H -0.328 -3.442 2.493
H -2.719 -0.402 -0.622
C 2.257 1.275 -1.237
O 2.279 -0.148 -1.085
C -3.217 -2.438 -0.930
C -1.597 1.651 1.224
H 1.501 1.515 -1.992
H 1.483 -1.045 -3.347
Cl 6.117 2.500 -2.694
H 2.625 2.689 0.180
H -2.410 -0.984 -2.275
H -2.789 -3.174 -0.229
C -0.110 1.319 1.206
C 4.652 2.031 -2.138
H 0.025 2.375 -0.668
C -2.349 -1.241 -1.215
C 0.109 -2.789 1.740
H 0.560 3.288 0.725
C 1.110 -0.830 -1.467
H -0.614 0.415 -1.154
H 1.181 -2.699 1.893
H -0.137 -3.130 0.739
H 1.220 -0.310 0.971
H -3.152 1.810 2.487
C 3.574 1.677 -1.735
C 0.595 2.303 0.261
H 0.306 1.441 2.205
O -4.312 -2.579 -1.413
H -1.683 1.330 3.230
N -2.147 1.775 2.456
C -0.160 -0.462 -0.691
S -0.640 -1.214 1.996
O -0.216 -0.725 3.283
O 0.797 -0.635 -2.815
O -2.049 -1.320 1.746

Vibrational wavenumbers, cm⁻¹: 24, 31, 44, 53, 66, 81, 89, 101, 110, 122, 139, 149, 159, 166, 186, 202, 205, 225, 253, 259, 278, 291, 306, 324, 336, 346, 357, 371, 375, 404, 429, 468, 486, 510, 516, 530, 552, 553, 562, 573, 610, 613, 655, 694, 751, 752, 775, 792, 804, 872, 939, 947, 976, 982, 1007, 1030, 1046, 1075, 1081, 1103, 1105, 1106, 1115, 1130, 1140, 1151, 1171, 1177, 1193, 1231, 1246, 1264, 1276, 1291, 1311, 1343, 1348, 1357, 1364, 1368, 1376, 1379, 1392, 1403, 1408, 1431, 1446, 1456, 1463, 1476, 1489, 1500, 1510, 1643, 1755, 1789, 2301, 2960, 3016, 3034, 3039, 3053, 3060, 3067, 3080, 3088, 3095, 3103, 3165, 3184, 3564, 3624, 3691, 3830
Zero-point energy: 192.0 kcal/mol
Entropy at 298.15 K (vibrations below 60 cm^-1 counted as 60): 686.3 J/(mol K)
Rotational constants (GHz): 0.362, 0.124, 0.113

**CS(=O)(=O)[C@H]1[C@H](OCC=O)[C@@H](O)O[C@H](C#CCl)NC[C@@H]1C(N)=O, C12H17ClN2O7S**

40
C12H17ClN2O7S
C -0.213 -4.008 -1.259
C -0.311 -2.556 -1.459
H 1.029 -1.108 -1.992
C 1.578 -1.839 -0.122
H -2.373 1.747 -2.192
C -0.426 2.744 2.091
H 4.008 0.152 1.334
H 3.970 -0.598 2.856
H -0.196 0.494 -1.447
H -0.479 2.122 2.981
C -0.119 -5.197 -1.101
H -0.847 2.604 -1.865
H -0.773 -2.348 -2.424
O 0.877 2.765 -0.209
H 1.047 -2.509 0.552
C -1.693 -0.819 -0.555
H -1.376 2.816 1.574
S 0.803 2.049 1.038
C -2.548 3.522 -1.043
H -2.789 4.179 -1.898
C -1.799 2.281 -1.427
H -3.158 -1.239 -1.740
O -2.383 -0.673 -1.773
N 0.980 -1.948 -1.440
C 1.605 -0.427 0.492
H 2.271 0.184 -0.125
H -0.038 3.728 2.350
H -2.368 -0.701 0.294
H -0.212 -0.041 1.576
O 2.005 1.960 1.824
O -1.176 -2.105 -0.406
Cl 0.014 -6.813 -0.883
C 2.231 -0.652 1.873
O -2.869 3.816 0.080
O 1.558 -1.055 2.800
O -1.585 1.484 -0.292
N 3.588 -0.542 1.926
C -0.723 0.371 -0.499
H 2.617 -2.171 -0.161
C 0.276 0.331 0.672

Vibrational wavenumbers, cm⁻¹: 21, 35, 38, 50, 69, 83, 94, 110, 124, 143, 159, 171, 180, 192, 199, 207, 222, 233, 256, 261, 278, 286, 302, 318, 320, 357, 358, 363, 386, 406, 426, 459, 488, 493, 520, 534, 544, 559, 591, 594, 622, 663, 697, 736, 745, 762, 774, 779, 825, 889, 900, 916, 932, 987, 991, 1018, 1040, 1054, 1070, 1082, 1104, 1107, 1120, 1125, 1134, 1146, 1170, 1192, 1200, 1215, 1221, 1251, 1268, 1298, 1312, 1339, 1339, 1346, 1357, 1377, 1381, 1392, 1396, 1414, 1416, 1428, 1431, 1451, 1456, 1474, 1479, 1500, 1524, 1640, 1772, 1794, 2304, 2936, 3007, 3030, 3048, 3050, 3058, 3060, 3069, 3077, 3087, 3115, 3159, 3198, 3574, 3607, 3695, 3826
Zero-point energy: 192.1 kcal/mol
Entropy at 298.15 K (vibrations below 60 cm^-1 counted as 60): 676.0 J/(mol K)
Rotational constants (GHz): 0.335, 0.140, 0.107